Isomers (calculated, gas phase, 298.15 K, ±1.5 kJ/mol):

C18H22N2O

isomer	relative enthalpy (kJ/mol)
CC(=O)[C@H]1CCCC[C@@H]1[C@@H](C)c1nccc2ncccc12	0.0
CC(=O)[C@H]1CCCC[C@H]1[C@@H](C)c1nccc2ncccc12	10.4
CC(=O)[C@H]1CCCC[C@H]1[C@H](C)c1nccc2ncccc12	12.4
CC(=O)[C@H]1CCCC[C@@H]1[C@H](C)c1nccc2ncccc12	14.8

C4H7NO2

isomer	relative enthalpy (kJ/mol)
CC(=O)NC(C)=O	0.0
CC(=O)CC(N)=O	23.6
CC(=O)NCC=O	69.3
C[C@](O)(C#N)CO	124.9
CO[C@H](O)CC#N	143.1
CC(=O)/C(C)=N/O	222.0

C7H11FO3S

isomer	relative enthalpy (kJ/mol)
CS(=O)(=O)[C@H]1C[C@H](F)CCC1=O	0.0
CS(=O)(=O)[C@H]1CCC(=O)[C@H](F)C1	12.2
CS(=O)(=O)[C@H]1CC[C@H](CF)C1=O	17.9
CS[C@]1(F)O[C@H](C=O)CC[C@@H]1O	33.0
C=C(CO/C=C/CF)S(C)(=O)=O	190.8
C=CO[C@H](/C=C/CF)S(C)(=O)=O	192.5
C=C[C@H](O/C=C/CF)S(C)(=O)=O	193.6

C5H3FO3

isomer	relative enthalpy (kJ/mol)
O=C1C=C(CF)C(=O)O1	0.0
O=C(O)c1ccc(F)o1	25.9
O=C(O)c1cocc1F	47.2